**Effects of one substituent, calculated (gas phase, 298.15 K, machine-learned potential, ±3 kJ/mol)**

**Bond dissociation enthalpy**

substituent: molecule | product | bond dissociation enthalpy (kJ/mol)
dimethylamino: COC(=O)c1nccc(N(C)C)n1 | COC(=O)c1nc[c]c(N(C)C)n1 + [H] | 471.1
phenyl: COC(=O)c1nccc(-c2ccccc2)n1 | COC(=O)c1nc[c]c(-c2ccccc2)n1 + [H] | 473.1
methyl: COC(=O)c1nccc(C)n1 | COC(=O)c1nc[c]c(C)n1 + [H] | 477.6
vinyl: C=Cc1ccnc(C(=O)OC)n1 | C=Cc1[c]cnc(C(=O)OC)n1 + [H] | 478.6
acetoxy: COC(=O)c1nccc(OC(C)=O)n1 | COC(=O)c1nc[c]c(OC(C)=O)n1 + [H] | 479.6
hydroxymethyl: COC(=O)c1nccc(CO)n1 | COC(=O)c1nc[c]c(CO)n1 + [H] | 480.1
acetamido: COC(=O)c1nccc(NC(C)=O)n1 | COC(=O)c1nc[c]c(NC(C)=O)n1 + [H] | 482.6
bromo: COC(=O)c1nccc(Br)n1 | COC(=O)c1nc[c]c(Br)n1 + [H] | 484.5
methoxy: COC(=O)c1nccc(OC)n1 | COC(=O)c1nc[c]c(OC)n1 + [H] | 485.4
chloro: COC(=O)c1nccc(Cl)n1 | COC(=O)c1nc[c]c(Cl)n1 + [H] | 485.4
cyano: COC(=O)c1nccc(C#N)n1 | COC(=O)c1nc[c]c(C#N)n1 + [H] | 485.8
methylsulfonyl: COC(=O)c1nccc(S(C)(=O)=O)n1 | COC(=O)c1nc[c]c(S(C)(=O)=O)n1 + [H] | 490.5

substituent: molecule | product | bond dissociation enthalpy (kJ/mol)
ethynyl: C#CCC(=O)OCC1CC1 | C#C[CH2] + O=[C]OCC1CC1 | 332.4
amino: NCC(=O)OCC1CC1 | [CH2]N + O=[C]OCC1CC1 | 360.9
methoxy: COCC(=O)OCC1CC1 | [CH2]OC + O=[C]OCC1CC1 | 365.4
carboxy: O=C(O)CC(=O)OCC1CC1 | [CH2]C(=O)O + O=[C]OCC1CC1 | 365.8
nitro: O=C(C[N+](=O)[O-])OCC1CC1 | O=[C]OCC1CC1 + [CH2][N+](=O)[O-] | 369.3
bromo: O=C(CBr)OCC1CC1 | O=[C]OCC1CC1 + [CH2]Br | 372.3
cyclopropyl: O=C(CC1CC1)OCC1CC1 | O=[C]OCC1CC1 + [CH2]C1CC1 | 376.5
hydroxy: O=C(CO)OCC1CC1 | O=[C]OCC1CC1 + [CH2]O | 379.6
trifluoromethyl: O=C(CC(F)(F)F)OCC1CC1 | O=[C]OCC1CC1 + [CH2]C(F)(F)F | 385.6
methyl: CCC(=O)OCC1CC1 | [CH2]C + O=[C]OCC1CC1 | 389.2
phosphono: O=C(CP(=O)(O)O)OCC1CC1 | O=[C]OCC1CC1 + [CH2]P(=O)(O)O | 396.3
aminomethyl: NCCC(=O)OCC1CC1 | [CH2]CN + O=[C]OCC1CC1 | 397.0

**Hydrolysis of the C(=O)-N bond with O**

substituent: molecule | product | reaction enthalpy (kJ/mol)
nitro: CC(C)CC(=O)Nc1cccc([N+](=O)[O-])c1 | CC(C)CC(=O)O + Nc1cccc([N+](=O)[O-])c1 | 5.6
methylsulfonyl: CC(C)CC(=O)Nc1cccc(S(C)(=O)=O)c1 | CC(C)CC(=O)O + CS(=O)(=O)c1cccc(N)c1 | 5.9
trifluoromethyl: CC(C)CC(=O)Nc1cccc(C(F)(F)F)c1 | CC(C)CC(=O)O + Nc1cccc(C(F)(F)F)c1 | 6.2
fluoro: CC(C)CC(=O)Nc1cccc(F)c1 | CC(C)CC(=O)O + Nc1cccc(F)c1 | 6.6
formyl: CC(C)CC(=O)Nc1cccc(C=O)c1 | CC(C)CC(=O)O + Nc1cccc(C=O)c1 | 7.4
hydroxymethyl: CC(C)CC(=O)Nc1cccc(CO)c1 | CC(C)CC(=O)O + Nc1cccc(CO)c1 | 8.3
mercapto: CC(C)CC(=O)Nc1cccc(S)c1 | CC(C)CC(=O)O + Nc1cccc(S)c1 | 8.5
methyl: Cc1cccc(NC(=O)CC(C)C)c1 | CC(C)CC(=O)O + Cc1cccc(N)c1 | 8.7
aminomethyl: CC(C)CC(=O)Nc1cccc(CN)c1 | CC(C)CC(=O)O + NCc1cccc(N)c1 | 9.4
methoxy: COc1cccc(NC(=O)CC(C)C)c1 | CC(C)CC(=O)O + COc1cccc(N)c1 | 10.9
dimethylamino: CC(C)CC(=O)Nc1cccc(N(C)C)c1 | CC(C)CC(=O)O + CN(C)c1cccc(N)c1 | 12.1
methylthio: CSc1cccc(NC(=O)CC(C)C)c1 | CC(C)CC(=O)O + CSc1cccc(N)c1 | 14.7